Computed conformers (isolated molecules, atoms numbered as in the SMILES, hydrogens last, from a machine-learned potential, ±0.1 kcal/mol)

**C[C@@]12CCCO[C@H]1[C@](COC(F)(F)F)(NN)OC2**

conformer: shape | energy above the lowest (kcal/mol)
- 1: C7-C8-C9-O10 176°; C8-C9-O10-C11 -84°; C9-O10-C11-F12 -147°; C7-C8-N15-N16 -162°; C8-N15-N16-H32 31°; C1 on C2 axial; C18 on C2 equatorial; C8 on C7 equatorial | 0.00
- 2: C7-C8-C9-O10 -86°; C8-C9-O10-C11 171°; C9-O10-C11-F12 59°; C7-C8-N15-N16 49°; C8-N15-N16-H32 -158°; C1 on C2 axial; C18 on C2 equatorial; C8 on C7 equatorial | 0.02
- 3: C7-C8-C9-O10 -80°; C8-C9-O10-C11 178°; C9-O10-C11-F12 61°; C7-C8-N15-N16 -48°; C8-N15-N16-H32 -135°; C1 on C2 axial; C18 on C2 equatorial; C8 on C7 equatorial | 0.14
- 4: C7-C8-C9-O10 -54°; C8-C9-O10-C11 -81°; C9-O10-C11-F12 -148°; C7-C8-N15-N16 -167°; C8-N15-N16-H32 -155°; C1 on C2 axial; C18 on C2 equatorial; C8 on C7 equatorial | 2.70

**C[C@@]12CCCS[C@@H]1CCC[C@]2([Si](C)(C)C)S(=O)(=O)Nc1cnsn1**

- 1: C10-C11-Si12-C13 -150°; C10-C11-S16-O17 67°; C11-S16-N19-C20 77°; S16-N19-C20-C21 39°; C1 on C2 axial; C11 on C2 equatorial; C8 on C7 axial; C1 on C2 equatorial; C3 on C2 axial; S6 on C7 equatorial; Si12 on C11 axial; S16 on C11 equatorial | 0.00
- 2: C10-C11-Si12-C13 90°; C10-C11-S16-O17 -159°; C11-S16-N19-C20 -94°; S16-N19-C20-C21 -40°; C1 on C2 axial; C11 on C2 equatorial; C8 on C7 axial; C1 on C2 equatorial; C3 on C2 axial; S6 on C7 equatorial; Si12 on C11 axial; S16 on C11 equatorial | 1.22
- 3: C10-C11-Si12-C13 89°; C10-C11-S16-O17 -42°; C11-S16-N19-C20 -90°; S16-N19-C20-C21 -9°; C1 on C2 axial; C11 on C2 equatorial; C8 on C7 axial; C1 on C2 equatorial; C3 on C2 axial; S6 on C7 equatorial; Si12 on C11 axial; S16 on C11 equatorial | 2.13
- 4: C10-C11-Si12-C13 -27°; C10-C11-S16-O17 -41°; C11-S16-N19-C20 148°; S16-N19-C20-C21 -37°; C1 on C2 axial; C11 on C2 equatorial; C8 on C7 axial; C1 on C2 equatorial; C3 on C2 axial; S6 on C7 equatorial; Si12 on C11 axial; S16 on C11 equatorial | 4.41

**C[C@@]12CCCS[C@H]1CCC[C@]2([Si](C)(C)C)S(=O)(=O)Nc1cnsn1**

- 1: C10-C11-Si12-C13 -72°; C10-C11-S16-O17 -91°; C11-S16-N19-C20 96°; S16-N19-C20-C21 36°; C1 on C2 axial; C11 on C2 equatorial; C8 on C7 equatorial; C1 on C2 axial; C3 on C2 equatorial; S6 on C7 equatorial; Si12 on C11 equatorial; S16 on C11 axial | 0.00
- 2: C10-C11-Si12-C13 166°; C10-C11-S16-O17 150°; C11-S16-N19-C20 148°; S16-N19-C20-C21 -34°; C1 on C2 axial; C11 on C2 equatorial; C8 on C7 equatorial; C1 on C2 axial; C3 on C2 equatorial; S6 on C7 equatorial; Si12 on C11 equatorial; S16 on C11 axial | 1.25
- 3: C10-C11-Si12-C13 164°; C10-C11-S16-O17 154°; C11-S16-N19-C20 -113°; S16-N19-C20-C21 -127°; C1 on C2 axial; C11 on C2 equatorial; C8 on C7 equatorial; C1 on C2 axial; C3 on C2 equatorial; S6 on C7 equatorial; Si12 on C11 equatorial; S16 on C11 axial | 2.23
- 4: C10-C11-Si12-C13 173°; C10-C11-S16-O17 155°; C11-S16-N19-C20 -82°; S16-N19-C20-C21 -40° | 3.07
- 5: C10-C11-Si12-C13 -25°; C10-C11-S16-O17 172°; C11-S16-N19-C20 -84°; S16-N19-C20-C21 -31°; C1 on C2 axial; C11 on C2 equatorial; C8 on C7 equatorial; C1 on C2 axial; C3 on C2 equatorial; S6 on C7 equatorial; Si12 on C11 equatorial; S16 on C11 axial | 3.59